Tautomers (calculated, isolated molecules, 298.15 K, from a machine-learned potential, ±2 kJ/mol)

tautomer A	tautomer B	ΔH (A to B) (kJ/mol)	ΔG (A to B) (kJ/mol)
CC(C)COC(O)C(=N)c1ccccc1	CC(C)COC(=O)C(N)c1ccccc1	-77	-80
CC(C)COC(O)=C(N)c1ccccc1	CC(C)COC(=O)C(N)c1ccccc1	-92	-92
COC(O)=C1CCC1c1ccc([N+](=O)[O-])cc1	COC(=O)C1CCC1c1ccc([N+](=O)[O-])cc1	-121	-119
C=C(O)OC(CCCl)Cc1ccccc1	CC(=O)OC(CCCl)Cc1ccccc1	-118	-121
N=C(C(=O)O)C(O)OCN	NCOC(=O)C(N)C(=O)O	-83	-86
NCOC(O)=C(N)C(=O)O	NCOC(=O)C(N)C(=O)O	-29	-34
N=C(C(=O)OCN)C(O)O	NCOC(=O)C(N)C(=O)O	-89	-87
NCOC(=O)C(N)=C(O)O	NCOC(=O)C(N)C(=O)O	-37	-38